Reaction enthalpies from bond strengths, calculated (isolated molecules, 298.15 K, bond dissociation enthalpies in kJ/mol, machine-learned potential, ±1.8 kJ/mol):

C=CCOOC + F → C=CCF + COO: ΔH 30.1 kJ/mol
  broken: C-O in C=CCOOC 223.9, F-H in F 570.3
  formed: C-F in C=CCF 407.0, O-H in COO 357.1

CCOOC + OO → O + COOCCO: ΔH -259.9 kJ/mol
  broken: H-C in CCOOC 429.9, O-O in OO 209.5
  formed: H-O in O 496.4, C-O in COOCCO 402.9

COCCOOC + [H][H] → CCOC + COO: ΔH -62.9 kJ/mol
  broken: C-O in COCCOOC 287.7, H-H in [H][H] 435.4
  formed: C-H in CCOC 428.9, O-H in COO 357.1

COCOOC + O → COCOO + CO: ΔH 32.3 kJ/mol
  broken: O-O in COCOOC 156.6, O-H in O 496.4
  formed: O-O in COCOO 182.6, O-H in CO 438.1

COOCB(O)O + [H][H] → OCB(O)O + CO: ΔH -283.1 kJ/mol
  broken: O-O in COOCB(O)O 150.0, H-H in [H][H] 435.4
  formed: O-H in OCB(O)O 430.4, O-H in CO 438.1

COOCBr + OO → COO + OOCBr: ΔH 0.3 kJ/mol
  broken: O-O in COOCBr 158.9, O-O in OO 209.5
  formed: O-O in COO 184.3, O-O in OOCBr 183.8

COOCC(=O)O + F → O=C(O)CF + COO: ΔH 40.5 kJ/mol
  broken: C-O in COOCC(=O)O 262.5, F-H in F 570.3
  formed: C-F in O=C(O)CF 435.2, O-H in COO 357.1